Acidities of OCc1cc[nH]c1, calculated (isolated molecules, 298.15 K, from a machine-learned potential, ±1.8 kJ/mol)

ion formed: atom, deprotonation enthalpy (kJ/mol)
OCc1cc[n-]c1: N, 1471
[O-]Cc1cc[nH]c1: O, 1579